Computed conformers (isolated molecules, atoms numbered as in the SMILES, hydrogens last, machine-learned potential, ±0.4 kJ/mol)

**C=C(C)COC(=S)CCCl**

conformer: shape | energy above the lowest (kJ/mol)
- 1: C1-C2-C4-O5 122°; C2-C4-O5-C6 168°; C4-O5-C6-S7 3°; O5-C6-C8-C9 109°; C6-C8-C9-Cl10 -63° | 0.00
- 2: C1-C2-C4-O5 -122°; C2-C4-O5-C6 -172°; C4-O5-C6-S7 -3°; O5-C6-C8-C9 -41°; C6-C8-C9-Cl10 -60° | 0.92
- 3: C1-C2-C4-O5 125°; C2-C4-O5-C6 -86°; C4-O5-C6-S7 -5°; O5-C6-C8-C9 -120°; C6-C8-C9-Cl10 64° | 2.32
- 4: C1-C2-C4-O5 -4°; C2-C4-O5-C6 178°; C4-O5-C6-S7 1°; O5-C6-C8-C9 119°; C6-C8-C9-Cl10 -64° | 2.66
- 5: C1-C2-C4-O5 -1°; C2-C4-O5-C6 179°; C4-O5-C6-S7 0°; O5-C6-C8-C9 77°; C6-C8-C9-Cl10 -178° | 4.22

**CN(C)[C@@H]1CCN(C(N)=O)C(=O)C1**

- 1: C1-N2-C4-C5 175°; C6-N7-C8-N9 -177°; N7-C8-N9-H25 -7°; hydrogen bond N9-H···O12 1.82 Å | 0.00
- 2: C1-N2-C4-C5 75°; C6-N7-C8-N9 -177°; N7-C8-N9-H25 -4°; hydrogen bond N9-H···O12 1.84 Å | 1.68
- 3: C1-N2-C4-C5 -68°; C6-N7-C8-N9 180°; N7-C8-N9-H25 -1°; hydrogen bond N9-H···O12 1.85 Å | 2.40
- 4: C1-N2-C4-C5 50°; C6-N7-C8-N9 -177°; N7-C8-N9-H25 -175°; hydrogen bond N9-H···O12 1.81 Å | 2.92
- 5: C1-N2-C4-C5 53°; C6-N7-C8-N9 178°; N7-C8-N9-H25 0°; hydrogen bond N9-H···O12 1.84 Å | 5.14

**COC(=O)C(=O)/C=C\[C@@H](O)Br**

- 1: C1-O2-C3-O4 0°; O2-C3-C5-O6 -5°; C3-C5-C7-C8 180°; C7-C8-C9-O10 -26°; C8-C9-O10-H18 43°; hydrogen bond O10-H···O6 1.71 Å | 0.00
- 2: C1-O2-C3-O4 0°; O2-C3-C5-O6 -5°; C3-C5-C7-C8 -173°; C7-C8-C9-O10 147°; C8-C9-O10-H18 -177° | 7.18
- 3: C1-O2-C3-O4 0°; O2-C3-C5-O6 6°; C3-C5-C7-C8 165°; C7-C8-C9-O10 80°; C8-C9-O10-H18 -82°; hydrogen bond O10-H···O6 2.11 Å | 19.27
- 4: C1-O2-C3-O4 -1°; O2-C3-C5-O6 -37°; C3-C5-C7-C8 -32°; C7-C8-C9-O10 107°; C8-C9-O10-H18 -71°; hydrogen bond O10-H···O4 2.05 Å | 24.15

18
COC(=O)C(=O)/C=C\[C@@H](O)Br conformer 1, 0.00 kJ/mol
C -3.3696 0.5238 -1.6309
O -2.2224 -0.1456 -1.0854
C -1.3114 0.6655 -0.5752
O -1.3790 1.8684 -0.5444
C -0.1205 -0.1163 0.0043
O -0.1694 -1.3320 0.0330
C 0.9871 0.7284 0.4565
C 2.1514 0.3327 1.0047
C 2.6472 -1.0194 1.3921
O 1.7662 -1.9923 1.7053
Br 3.8226 -1.5146 -0.1862
H -3.0644 1.1948 -2.4291
H -3.8717 1.0928 -0.8534
H -4.0086 -0.2640 -2.0092
H 0.8462 1.7835 0.2759
H 2.8808 1.1108 1.1965
H 3.3806 -0.9427 2.1866
H 1.0349 -1.9738 1.0588

18
COC(=O)C(=O)/C=C\[C@@H](O)Br conformer 2, 7.18 kJ/mol
C 3.3470 1.7519 -0.9478
O 2.1851 0.9154 -1.0383
C 1.3360 1.0514 -0.0318
O 1.4769 1.7953 0.9066
C 0.1117 0.1345 -0.1932
O -0.0239 -0.5298 -1.1967
C -0.8235 0.1656 0.9440
C -1.8832 -0.6456 1.0707
C -2.3065 -1.7131 0.1309
O -2.8714 -2.7323 0.8705
Br -3.6599 -0.8948 -1.0851
H 3.9018 1.5240 -0.0417
H 3.9340 1.5246 -1.8290
H 3.0535 2.7980 -0.9361
H -0.6139 0.8930 1.7132
H -2.5214 -0.5556 1.9412
H -1.5321 -2.0339 -0.5543
H -3.1103 -3.4487 0.2769

18
COC(=O)C(=O)/C=C\[C@@H](O)Br conformer 3, 19.27 kJ/mol
C 0.3268 -1.7541 -3.2904
O 0.6392 -1.2410 -1.9863
C -0.2665 -0.4110 -1.4962
O -1.2843 -0.0744 -2.0466
C 0.1284 0.1062 -0.1051
O 1.2160 -0.1693 0.3619
C -0.8793 0.9482 0.5543
C -0.8380 1.2437 1.8627
C 0.2172 0.7252 2.8026
O 1.4111 1.4403 2.7090
Br -0.4230 0.8911 4.6276
H 0.2422 -0.9366 -4.0010
H 1.1510 -2.4075 -3.5471
H -0.6103 -2.3029 -3.2597
H -1.6783 1.3231 -0.0671
H -1.5943 1.8945 2.2801
H 0.3786 -0.3407 2.6594
H 1.8634 1.0652 1.9419

18
COC(=O)C(=O)/C=C\[C@@H](O)Br conformer 4, 24.15 kJ/mol
C 1.7414 2.0123 1.4177
O 0.5895 1.9502 0.5591
C -0.1240 0.8466 0.6683
O 0.1324 -0.0795 1.4038
C -1.3872 0.8947 -0.2031
O -1.9766 1.9462 -0.3060
C -1.9253 -0.3608 -0.7632
C -1.2409 -1.4499 -1.1345
C 0.2425 -1.6270 -1.0642
O 0.6154 -2.4917 -0.0385
Br 0.8337 -2.4238 -2.7344
H 1.4277 1.9760 2.4569
H 2.4075 1.1795 1.2101
H 2.2169 2.9572 1.1883
H -2.9979 -0.3346 -0.9032
H -1.7838 -2.3062 -1.5140
H 0.7814 -0.6827 -1.0245
H 0.4472 -2.0063 0.7815

**CC(=O)NCOCS(=O)(=O)[C@@]12CCCS[C@@H]1OCC2**

- 1: C1-C2-N4-C5 -178°; C2-N4-C5-O6 92°; N4-C5-O6-C7 95°; C5-O6-C7-S8 -87°; O6-C7-S8-O9 -175°; S8 on C11 axial; C19 on C11 equatorial; O17 on C16 axial; hydrogen bond N4-H···O10 2.10 Å | 0.00
- 2: C1-C2-N4-C5 -171°; C2-N4-C5-O6 87°; N4-C5-O6-C7 97°; C5-O6-C7-S8 -84°; O6-C7-S8-O9 51°; hydrogen bond N4-H···O9 2.08 Å | 1.25
- 3: C1-C2-N4-C5 174°; C2-N4-C5-O6 -86°; N4-C5-O6-C7 -175°; C5-O6-C7-S8 88°; O6-C7-S8-O9 -36°; S8 on C11 axial; C19 on C11 equatorial; O17 on C16 axial | 6.33
- 4: C1-C2-N4-C5 17°; C2-N4-C5-O6 74°; N4-C5-O6-C7 106°; C5-O6-C7-S8 -76°; O6-C7-S8-O9 -180°; S8 on C11 axial; C19 on C11 equatorial; O17 on C16 axial; hydrogen bond N4-H···O10 2.21 Å | 7.45
- 5: C1-C2-N4-C5 -177°; C2-N4-C5-O6 -87°; N4-C5-O6-C7 -36°; C5-O6-C7-S8 -63°; O6-C7-S8-O9 -178°; S8 on C11 axial; C19 on C11 equatorial; O17 on C16 axial; hydrogen bond N4-H···O10 2.30 Å | 7.49

**CC(=O)NCOCS(=O)(=O)[C@@]12CCCS[C@H]1OCC2**

- 1: C1-C2-N4-C5 172°; C2-N4-C5-O6 -85°; N4-C5-O6-C7 176°; C5-O6-C7-S8 80°; O6-C7-S8-O9 -177°; S8 on C11 axial; C19 on C11 equatorial; O17 on C16 equatorial | 0.00
- 2: C1-C2-N4-C5 170°; C2-N4-C5-O6 -73°; N4-C5-O6-C7 117°; C5-O6-C7-S8 88°; O6-C7-S8-O9 76°; S8 on C11 axial; C19 on C11 equatorial; O17 on C16 equatorial | 0.97
- 3: C1-C2-N4-C5 -173°; C2-N4-C5-O6 86°; N4-C5-O6-C7 169°; C5-O6-C7-S8 79°; O6-C7-S8-O9 175°; S8 on C11 axial; C19 on C11 equatorial; O17 on C16 equatorial | 6.03
- 4: C1-C2-N4-C5 -11°; C2-N4-C5-O6 -73°; N4-C5-O6-C7 -177°; C5-O6-C7-S8 163°; O6-C7-S8-O9 173°; S8 on C11 axial; C19 on C11 equatorial; O17 on C16 equatorial | 7.35
- 5: C1-C2-N4-C5 -169°; C2-N4-C5-O6 86°; N4-C5-O6-C7 164°; C5-O6-C7-S8 167°; O6-C7-S8-O9 169° | 7.49

**CC(=O)CSSCC(=O)O**

- 1: C1-C2-C4-S5 173°; C2-C4-S5-S6 -86°; C4-S5-S6-C7 80°; S5-S6-C7-C8 -92°; S6-C7-C8-O9 8° | 0.00
- 2: C1-C2-C4-S5 74°; C2-C4-S5-S6 72°; C4-S5-S6-C7 -85°; S5-S6-C7-C8 -53°; S6-C7-C8-O9 101° | 0.20
- 3: C1-C2-C4-S5 89°; C2-C4-S5-S6 82°; C4-S5-S6-C7 -89°; S5-S6-C7-C8 140°; S6-C7-C8-O9 107°; hydrogen bond O10-H···O3 1.83 Å | 5.83
- 4: C1-C2-C4-S5 102°; C2-C4-S5-S6 -67°; C4-S5-S6-C7 -91°; S5-S6-C7-C8 78°; S6-C7-C8-O9 -3° | 6.94
- 5: C1-C2-C4-S5 81°; C2-C4-S5-S6 81°; C4-S5-S6-C7 -86°; S5-S6-C7-C8 -169°; S6-C7-C8-O9 -7° | 8.48

18
CC(=O)CSSCC(=O)O conformer 1, 0.00 kJ/mol
C 0.2223 -2.3283 0.6987
C -0.5802 -1.0573 0.7322
O -1.4259 -0.8006 -0.0924
C -0.2329 -0.1154 1.8753
S -1.0464 1.4911 1.8086
S 0.1823 2.5834 0.6224
C -0.2664 2.0718 -1.0473
C 0.5586 0.9278 -1.5843
O 1.3546 0.2636 -0.9755
O 0.2807 0.7295 -2.8843
H 0.3189 -2.7609 1.6940
H -0.2379 -3.0384 0.0188
H 1.2234 -2.0794 0.3435
H 0.8473 0.0237 1.9190
H -0.5438 -0.5863 2.8121
H -1.3145 1.7756 -1.0666
H -0.1446 2.9307 -1.7074
H 0.8044 -0.0306 -3.1670

18
CC(=O)CSSCC(=O)O conformer 2, 0.20 kJ/mol
C 0.6218 -1.0228 1.9304
C -0.7711 -0.7431 1.4424
O -1.4522 -1.5780 0.8860
C -1.2993 0.6647 1.6214
S -0.5183 1.8074 0.4388
S -1.3507 1.3028 -1.3373
C -0.3460 -0.0944 -1.9457
C 1.1136 0.2456 -1.9523
O 1.9008 -0.1148 -1.1159
O 1.4516 1.0275 -2.9926
H 1.3293 -0.4358 1.3434
H 0.7232 -0.7306 2.9755
H 0.8446 -2.0782 1.8115
H -2.3764 0.6809 1.4797
H -1.0346 1.0673 2.6005
H -0.7075 -0.2549 -2.9605
H -0.5188 -0.9733 -1.3345
H 2.3900 1.2297 -2.8908

18
CC(=O)CSSCC(=O)O conformer 3, 5.83 kJ/mol
C -0.0101 2.2842 -1.3964
C 0.5319 0.9473 -0.9880
O 0.0432 -0.0941 -1.3852
C 1.6804 0.9449 -0.0148
S 0.9964 0.9218 1.6800
S 0.5992 -1.0401 1.9862
C -1.1120 -1.2921 1.3924
C -1.1920 -2.6201 0.6567
O -1.7400 -3.5772 1.1303
O -0.6054 -2.6680 -0.5416
H -0.9148 2.1632 -1.9824
H 0.7440 2.8103 -1.9834
H -0.2093 2.8869 -0.5099
H 2.3104 0.0695 -0.1460
H 2.2693 1.8592 -0.0825
H -1.3674 -0.4661 0.7337
H -1.7852 -1.3269 2.2421
H -0.2386 -1.8027 -0.7914

18
CC(=O)CSSCC(=O)O conformer 4, 6.94 kJ/mol
C -0.5491 1.6174 1.8140
C -1.0485 0.2511 2.1860
O -1.2631 -0.0857 3.3279
C -1.2853 -0.7166 1.0383
S 0.0565 -1.9385 0.8920
S 1.7021 -0.8884 0.3333
C 1.6574 -0.9581 -1.4660
C 0.6804 -0.0141 -2.1228
O -0.0839 0.7315 -1.5723
O 0.7729 -0.1136 -3.4618
H 0.3537 1.5235 1.2108
H -1.2911 2.1130 1.1862
H -0.3622 2.2025 2.7086
H -2.1515 -1.3336 1.2798
H -1.4225 -0.2115 0.0874
H 1.4424 -1.9737 -1.7949
H 2.6615 -0.7107 -1.8151
H 0.1302 0.5054 -3.8314